Reaction enthalpies from bond strengths, calculated (isolated molecules, 298.15 K, bond dissociation enthalpies in kJ/mol, machine-learned potential, ±2 kJ/mol):

CSC1COC(O)C1 + CCl -> C + CSC1COC(O)(Cl)C1
Broken: H-C in CSC1COC(O)C1 403.0, C-Cl in CCl 349.7
Formed: H-C in C 438.0, C-Cl in CSC1COC(O)(Cl)C1 355.5
ΔH = 752.7 - 793.5 = -40.8 kJ/mol